Calculated heats of reaction (isolated molecules, 298.15 K, ±0.03 eV):

| reaction | type | heat of reaction (eV) |
| --- | --- | --- |
| O=CC1CCCCS1 + chlorine (ClCl) = O=CC1CCCC(Cl)S1 + hydrogen chloride (Cl) | chlorination of a saturated carbon | -1.213 |
| O=CC1CCCS1 + chlorine (ClCl) = O=CC1SCCC1Cl + hydrogen chloride (Cl) | chlorination of a saturated carbon | -1.292 |
| O=CC1CCCSCC1 + methane (C) = formaldehyde (C=O) + CC1CCCSCC1 | exchange of groups with methane | 0.479 |
| O=CC1CCNCNC1 + hydroxylamine (NO) = ON=CC1CCNCNC1 + water (O) | oxime formation | -0.520 |
| O=CC1CCS1 + hydrogen peroxide (OO) = O=CC1CCS1=O + water (O) | oxidation of the sulfur atom with hydrogen peroxide | -2.293 |
| O=CC1CNC(F)O1 + methanol (CO) = COC(O)C1CNC(F)O1 | addition of methanol to the carbonyl group | -0.646 |